Conformers (computed, gas phase, atoms numbered as in the SMILES, hydrogens last, from a machine-learned potential, ±0.1 kcal/mol)

C#CC[C@H](O)/C=C\c1ccc(C)cc1:

| conformer | shape | relative energy (kcal/mol) |
| --- | --- | --- |
| 1 | C2-C3-C4-O5 61°; C3-C4-O5-H19 -63°; C3-C4-C6-C7 -146°; C6-C7-C8-C9 147° | 0.00 |
| 2 | C2-C3-C4-O5 -58°; C3-C4-O5-H19 51°; C3-C4-C6-C7 -140°; C6-C7-C8-C9 143° | 0.16 |
| 3 | C2-C3-C4-O5 -176°; C3-C4-O5-H19 -175°; C3-C4-C6-C7 -125°; C6-C7-C8-C9 -139° | 0.40 |
| 4 | C2-C3-C4-O5 -173°; C3-C4-O5-H19 -143°; C3-C4-C6-C7 -146°; C6-C7-C8-C9 -32° | 1.32 |
| 5 | C2-C3-C4-O5 -57°; C3-C4-O5-H19 54°; C3-C4-C6-C7 -74°; C6-C7-C8-C9 125° | 1.34 |

C#CC[C@H](O)/C=C/c1cccs1:

| conformer | shape | relative energy (kcal/mol) |
| --- | --- | --- |
| 1 | C2-C3-C4-O5 -59°; C3-C4-O5-H17 54°; C3-C4-C6-C7 121°; C6-C7-C8-C9 180° | 0.00 |
| 2 | C2-C3-C4-O5 -173°; C3-C4-O5-H17 -172°; C3-C4-C6-C7 -121°; C6-C7-C8-C9 -179° | 0.61 |
| 3 | C2-C3-C4-O5 60°; C3-C4-O5-H17 -56°; C3-C4-C6-C7 -123°; C6-C7-C8-C9 177° | 0.91 |
| 4 | C2-C3-C4-O5 58°; C3-C4-O5-H17 -63°; C3-C4-C6-C7 -3°; C6-C7-C8-C9 -179° | 1.15 |
| 5 | C2-C3-C4-O5 -174°; C3-C4-O5-H17 -172°; C3-C4-C6-C7 -120°; C6-C7-C8-C9 0° | 1.71 |

C#CC[C@H](O)/C=C\c1cccs1:

| conformer | shape | relative energy (kcal/mol) |
| --- | --- | --- |
| 1 | C2-C3-C4-O5 61°; C3-C4-O5-H17 -63°; C3-C4-C6-C7 -150°; C6-C7-C8-C9 -30° | 0.00 |
| 2 | C2-C3-C4-O5 -61°; C3-C4-O5-H17 56°; C3-C4-C6-C7 -92°; C6-C7-C8-C9 20° | 0.34 |
| 3 | C2-C3-C4-O5 -177°; C3-C4-O5-H17 -177°; C3-C4-C6-C7 -120°; C6-C7-C8-C9 38° | 0.50 |
| 4 | C2-C3-C4-O5 58°; C3-C4-O5-H17 -53°; C3-C4-C6-C7 -90°; C6-C7-C8-C9 -173° | 0.53 |

C#CC/C=C/[C@H](C)O:

| conformer | shape | relative energy (kcal/mol) |
| --- | --- | --- |
| 1 | C2-C3-C4-C5 3°; C4-C5-C6-C7 -122°; C5-C6-O8-H18 -51° | 0.00 |
| 2 | C2-C3-C4-C5 122°; C4-C5-C6-C7 -125°; C5-C6-O8-H18 -53° | 0.38 |
| 3 | C2-C3-C4-C5 -119°; C4-C5-C6-C7 -121°; C5-C6-O8-H18 -54° | 0.52 |
| 4 | C2-C3-C4-C5 2°; C4-C5-C6-C7 132°; C5-C6-O8-H18 66° | 0.68 |
| 5 | C2-C3-C4-C5 0°; C4-C5-C6-C7 0°; C5-C6-O8-H18 55° | 1.18 |

C#CC/C=C\[C@H](C)O:

| conformer | shape | relative energy (kcal/mol) |
| --- | --- | --- |
| 1 | C2-C3-C4-C5 -120°; C4-C5-C6-C7 -126°; C5-C6-O8-H18 -53° | 0.00 |
| 2 | C2-C3-C4-C5 112°; C4-C5-C6-C7 -119°; C5-C6-O8-H18 -52° | 0.19 |
| 3 | C2-C3-C4-C5 84°; C4-C5-C6-C7 106°; C5-C6-O8-H18 -54° | 0.65 |
| 4 | C2-C3-C4-C5 112°; C4-C5-C6-C7 -110°; C5-C6-O8-H18 171° | 1.21 |
| 5 | C2-C3-C4-C5 -121°; C4-C5-C6-C7 78°; C5-C6-O8-H18 -53° | 1.26 |

C#CC/C=C\[C@H](O)C(=C)C:

| conformer | shape | relative energy (kcal/mol) |
| --- | --- | --- |
| 1 | C2-C3-C4-C5 -111°; C4-C5-C6-O7 -131°; C5-C6-O7-H17 50°; C5-C6-C8-C9 110° | 0.00 |
| 2 | C2-C3-C4-C5 126°; C4-C5-C6-O7 -122°; C5-C6-O7-H17 50°; C5-C6-C8-C9 110° | 0.11 |
| 3 | C2-C3-C4-C5 130°; C4-C5-C6-O7 -159°; C5-C6-O7-H17 180°; C5-C6-C8-C9 -125° | 0.16 |
| 4 | C2-C3-C4-C5 -119°; C4-C5-C6-O7 -163°; C5-C6-O7-H17 -178°; C5-C6-C8-C9 -127° | 0.21 |
| 5 | C2-C3-C4-C5 -121°; C4-C5-C6-O7 -164°; C5-C6-O7-H17 -178°; C5-C6-C8-C9 -128° | 0.22 |